Geometry, computed (isolated molecules, Å, at the energy minimum):

33
C10H16N4O2S
H 1.399 -0.827 -2.508
N 1.237 1.409 3.551
H 1.093 1.877 4.426
C -1.209 -1.707 -1.599
N 2.109 1.919 2.678
O -0.891 -1.966 2.335
H -1.277 0.516 0.858
H -2.033 1.173 -1.891
C -1.211 0.731 -1.331
N 0.845 -0.296 -1.847
S -0.323 -2.055 1.024
H 0.214 1.838 -0.108
C 2.077 1.073 1.652
H -0.780 -0.310 -3.210
H -0.324 2.739 -1.519
C -0.061 1.747 -1.158
H 2.711 1.237 0.797
C 1.169 0.018 1.878
H -2.423 -1.982 0.190
H -0.068 -0.278 3.722
H -2.144 -1.897 -2.128
C 0.644 0.264 3.130
H -0.576 -2.584 -1.719
H -2.825 0.304 0.076
C 1.098 1.146 -1.956
H 1.238 -0.863 0.016
O 0.107 -3.311 0.500
N 0.965 -1.051 0.987
H 2.077 1.402 -1.554
C -0.591 -0.429 -2.138
C -1.543 -1.421 -0.129
H 1.056 1.483 -2.999
C -1.760 0.101 -0.026
SMILES: O=S(=O)(Nc1cn[nH]c1)[C@H]1C[C@H]2CCN[C@H]2C1

33
C10H16N4O2S
N -1.929 0.078 -4.370
H -1.310 -1.620 -3.321
C -3.000 1.102 -2.670
N -2.628 1.149 -3.968
C -2.490 -0.083 -2.185
H -2.818 1.879 -4.629
H -3.557 1.881 -2.185
H 2.390 0.624 3.697
H -2.448 -1.566 -0.750
H -0.337 1.730 1.900
C 1.239 0.195 1.867
C 2.526 0.371 2.648
H 3.145 1.143 2.186
H 0.576 -0.474 2.426
N 2.506 -1.649 1.282
H -0.255 1.077 -0.872
S -2.023 0.307 0.387
C -0.289 0.504 0.055
H 0.566 -1.143 -1.129
H 3.193 -2.034 0.652
O -2.622 1.600 0.306
C 1.727 -0.589 0.670
O -2.189 -0.516 1.542
H 1.012 2.080 0.821
H 4.248 -0.959 2.340
C 0.437 -0.864 -0.085
N -2.614 -0.578 -0.870
H 2.979 -1.651 3.345
H 2.347 0.085 0.056
C -1.829 -0.677 -3.280
C 3.167 -1.030 2.470
H -0.112 -1.651 0.435
C 0.393 1.280 1.230
SMILES: O=S(=O)(Nc1cn[nH]c1)[C@H]1C[C@@H]2CCN[C@H]2C1